## Bonds broken and formed, calculated (isolated molecules, 298.15 K, bond dissociation enthalpies in kJ/mol, machine-learned potential, ±1.7 kJ/mol)

[C-]#[N+]CCl + C → [C-]#[N+]C(C)Cl + [H][H]: ΔH 33 kJ/mol
  broken: C-H in [C-]#[N+]CCl 383, C-H in C 438
  formed: C-C in [C-]#[N+]C(C)Cl 353, H-H in [H][H] 435